Bond strengths (computed, gas phase, 298.15 K, ±0.5 kcal/mol):

FC1CCC2CCCC12

| bond | radicals formed | bond dissociation enthalpy (kcal/mol) |
| --- | --- | --- |
| C-H | FC1CCC2CC[CH]C12 + hydrogen atom, [H] | 97.7 |
| C-H | FC1CC[C]2CCCC21 + hydrogen atom, [H] | 98.0 |
| C-H | FC1CCC2CCC[C]12 + hydrogen atom, [H] | 98.3 |
| C-H | FC1CCC2[CH]CCC12 + hydrogen atom, [H] | 98.9 |
| C-H | FC1C[CH]C2CCCC12 + hydrogen atom, [H] | 99.5 |
| C-H | FC1CCC2C[CH]CC12 + hydrogen atom, [H] | 99.6 |
| C-H | FC1[CH]CC2CCCC12 + hydrogen atom, [H] | 100.1 |
| C-H | F[C]1CCC2CCCC12 + hydrogen atom, [H] | 100.2 |
| C-F | fluorine atom, [F] + [CH]1CCC2CCCC12 | 114.6 |

COC(=O)CN(C)C=O

| bond | radicals formed | bond dissociation enthalpy (kcal/mol) |
| --- | --- | --- |
| C-C | CO[C]=O + [CH2]N(C)C=O | 85.7 |
| C-H | COC(=O)[CH]N(C)C=O + hydrogen atom, [H] | 86.7 |
| C-N | [CH2]C(=O)OC + C[N]C=O | 88.8 |
| C-O | methyl radical, [CH3] + CN(C=O)CC([O])=O | 89.2 |
| C-N | COC(=O)C[N]C=O + methyl radical, [CH3] | 93.8 |
| C-H | [CH2]N(C=O)CC(=O)OC + hydrogen atom, [H] | 95.0 |
| C-H | COC(=O)CN(C)[C]=O + hydrogen atom, [H] | 95.2 |
| C-N | C[N]CC(=O)OC + formyl radical, [CH]=O | 96.0 |
| C-H | [CH2]OC(=O)CN(C)C=O + hydrogen atom, [H] | 99.8 |
| C-O | methoxy radical, C[O] + CN(C=O)C[C]=O | 100.5 |

C#Cc1ncccc1CC#N

| bond | radicals formed | bond dissociation enthalpy (kcal/mol) |
| --- | --- | --- |
| C-H | C#Cc1ncccc1[CH]C#N + hydrogen atom, [H] | 81.7 |
| C-C | C#Cc1[c]cccn1 + [CH2]C#N | 95.6 |
| C-C | C#Cc1ncccc1[CH2] + [C]#N | 106.0 |
| C-H | C#Cc1n[c]ccc1CC#N + hydrogen atom, [H] | 107.9 |
| C-H | C#Cc1ncc[c]c1CC#N + hydrogen atom, [H] | 112.6 |
| C-H | C#Cc1nc[c]cc1CC#N + hydrogen atom, [H] | 113.8 |
| C-H | [C]#Cc1ncccc1CC#N + hydrogen atom, [H] | 131.2 |
| C-C | [C]#C + N#CCc1[c]nccc1 | 132.0 |

CC(=O)CC(O)Br

| bond | radicals formed | bond dissociation enthalpy (kcal/mol) |
| --- | --- | --- |
| C-Br | CC(=O)C[CH]O + bromine atom, [Br] | 69.0 |
| C-C | acetyl radical, C[C]=O + [CH2]C(O)Br | 83.9 |
| C-C | [CH2]C(C)=O + O[CH]Br | 85.1 |
| C-C | methyl radical, [CH3] + O=[C]CC(O)Br | 87.7 |
| C-H | CC(=O)[CH]C(O)Br + hydrogen atom, [H] | 95.2 |
| C-H | [CH2]C(=O)CC(O)Br + hydrogen atom, [H] | 96.4 |
| C-H | CC(=O)C[C](O)Br + hydrogen atom, [H] | 96.7 |
| C-O | CC(=O)C[CH]Br + hydroxyl radical, [OH] | 99.2 |
| O-H | CC(=O)CC([O])Br + hydrogen atom, [H] | 107.9 |

CCN=CCC1CC1

| bond | radicals formed | bond dissociation enthalpy (kcal/mol) |
| --- | --- | --- |
| C-N | ethyl radical, [CH2]C + [N]=CCC1CC1 | 74.7 |
| C-C | methyl radical, [CH3] + [CH2]N=CCC1CC1 | 78.7 |
| C-H | CCN=C[CH]C1CC1 + hydrogen atom, [H] | 84.9 |
| C-H | C[CH]N=CCC1CC1 + hydrogen atom, [H] | 85.9 |
| C-C | [CH]=NCC + [CH2]C1CC1 | 86.9 |
| C-C | [CH2]C=NCC + [CH]1CC1 | 87.3 |
| C-H | CCN=[C]CC1CC1 + hydrogen atom, [H] | 96.8 |
| C-H | [CH2]CN=CCC1CC1 + hydrogen atom, [H] | 102.2 |
| C-H | CCN=CC[C]1CC1 + hydrogen atom, [H] | 106.6 |
| C-H | CCN=CCC1[CH]C1 + hydrogen atom, [H] | 108.8 |

CS(=O)(=O)C1CC(F)CCC1=O

| bond | radicals formed | bond dissociation enthalpy (kcal/mol) |
| --- | --- | --- |
| C-S | C[S](=O)=O + O=C1[CH]CC(F)CC1 | 62.1 |
| C-S | methyl radical, [CH3] + O=C1CCC(F)CC1[S](=O)=O | 73.3 |
| C-H | CS(=O)(=O)C1CC(F)C[CH]C1=O + hydrogen atom, [H] | 91.0 |
| C-H | CS(=O)(=O)[C]1CC(F)CCC1=O + hydrogen atom, [H] | 93.7 |
| C-H | CS(=O)(=O)C1[CH]C(F)CCC1=O + hydrogen atom, [H] | 98.6 |
| C-H | CS(=O)(=O)C1CC(F)[CH]CC1=O + hydrogen atom, [H] | 99.3 |
| C-H | CS(=O)(=O)C1C[C](F)CCC1=O + hydrogen atom, [H] | 99.7 |
| C-H | [CH2]S(=O)(=O)C1CC(F)CCC1=O + hydrogen atom, [H] | 104.7 |
| C-F | CS(=O)(=O)C1C[CH]CCC1=O + fluorine atom, [F] | 114.1 |

CC(C)CC(=O)NCC=O

| bond | radicals formed | bond dissociation enthalpy (kcal/mol) |
| --- | --- | --- |
| C-C | [CH2]NC(=O)CC(C)C + formyl radical, [CH]=O | 77.9 |
| C-H | CC(C)CC(=O)N[CH]C=O + hydrogen atom, [H] | 79.8 |
| C-C | isopropyl radical, C[CH]C + [CH2]C(=O)NCC=O | 85.0 |
| C-C | methyl radical, [CH3] + C[CH]CC(=O)NCC=O | 89.0 |
| C-C | [CH2]C(C)C + O=[C]NCC=O | 89.4 |
| C-N | CC(C)CC([NH])=O + [CH2]C=O | 89.9 |
| C-H | CC(C)CC(=O)NC[C]=O + hydrogen atom, [H] | 91.7 |
| C-H | CC(C)[CH]C(=O)NCC=O + hydrogen atom, [H] | 94.7 |
| C-H | C[C](C)CC(=O)NCC=O + hydrogen atom, [H] | 97.2 |
| C-N | CC(C)C[C]=O + [NH]CC=O | 97.8 |
| C-H | [CH2]C(C)CC(=O)NCC=O + hydrogen atom, [H] | 101.7 |
| N-H | CC(C)CC(=O)[N]CC=O + hydrogen atom, [H] | 109.3 |

C#CCCCCC

| bond | radicals formed | bond dissociation enthalpy (kcal/mol) |
| --- | --- | --- |
| C-C | C#C[CH2] + [CH2]CCC | 78.5 |
| C-C | C#CCC[CH2] + ethyl radical, [CH2]C | 88.6 |
| C-H | C#C[CH]CCCC + hydrogen atom, [H] | 89.0 |
| C-C | C#CCCC[CH2] + methyl radical, [CH3] | 89.4 |
| C-C | C#CC[CH2] + [CH2]CC | 90.0 |
| C-H | C#CCCC[CH]C + hydrogen atom, [H] | 98.7 |
| C-H | C#CCC[CH]CC + hydrogen atom, [H] | 99.1 |
| C-H | C#CC[CH]CCC + hydrogen atom, [H] | 100.2 |
| C-H | C#CCCCC[CH2] + hydrogen atom, [H] | 101.4 |
| C-C | [C]#C + [CH2]CCCC | 125.2 |
| C-H | [C]#CCCCCC + hydrogen atom, [H] | 133.1 |